Vibrations, computed (isolated molecules, harmonic)

**OCc1ccc2cc(Cl)oc2c1, C9H7ClO2**

Frequencies (harmonic, cm-1): 31, 87, 141, 182, 242, 287, 292, 346, 353, 425, 449, 477, 563, 625, 632, 669, 757, 775, 804, 834, 842, 882, 937, 965, 974, 988, 1070, 1113, 1138, 1164, 1205, 1212, 1272, 1298, 1322, 1359, 1388, 1422, 1464, 1515, 1530, 1589, 1633, 1671, 3027, 3095, 3188, 3201, 3204, 3275, 3834
Zero-point energy: 369.4 kJ/mol
Entropy at 298.15 K (vibrations below 60 cm^-1 counted as 60): 415.1 J/(mol K)
Rotational constants (GHz): 2.880, 0.377, 0.340

**OCc1ccc2cc(F)oc2c1, C9H7FO2**

Frequencies (harmonic, cm-1): 34, 99, 162, 217, 253, 308, 324, 369, 381, 438, 499, 534, 582, 646, 668, 689, 755, 778, 788, 840, 850, 882, 949, 973, 988, 1006, 1068, 1133, 1160, 1171, 1208, 1228, 1298, 1315, 1355, 1371, 1389, 1423, 1472, 1517, 1532, 1630, 1673, 1687, 3024, 3094, 3188, 3200, 3204, 3285, 3832
Zero-point energy: 373.6 kJ/mol
Entropy at 298.15 K (vibrations below 60 cm^-1 counted as 60): 403.6 J/(mol K)
Rotational constants (GHz): 2.973, 0.496, 0.436